Distorted molecules, calculated positions (Å) and forces (eV/Å, ±0.009). Atoms in the order of the SMILES, hydrogens last

## C=CC/C=C\C(=O)OCc1ccc(C)cc1

Energy above the relaxed shape: 1.01 eV

C1: at (-3.11, -2.88, -2.98); force (-3.97, 0.05, -0.67)
C2: at (-2.76, -2.06, -1.99); force (-0.42, -0.03, -0.08)
C3: at (-3.72, -1.21, -1.20); force (0.04, 0.02, 0.01)
C4: at (-3.45, 0.24, -1.45); force (0.04, 0.03, 0.05)
C5: at (-2.61, 1.04, -0.77); force (-0.04, -0.01, -0.04)
C6: at (-1.80, 0.60, 0.38); force (0.02, 0.03, 0.00)
O7: at (-1.66, -0.53, 0.77); force (0.00, -0.02, 0.01)
O8: at (-1.20, 1.67, 0.95); force (-0.01, 0.00, 0.00)
C9: at (-0.33, 1.37, 2.07); force (0.01, 0.00, -0.01)
C10: at (1.05, 1.03, 1.61); force (0.00, 0.02, 0.00)
C11: at (1.44, -0.29, 1.41); force (0.04, -0.01, -0.01)
C12: at (2.73, -0.59, 0.98); force (-0.04, -0.01, 0.02)
C13: at (3.66, 0.43, 0.74); force (0.05, -0.01, -0.01)
C14: at (5.04, 0.10, 0.25); force (0.00, 0.03, -0.01)
C15: at (3.27, 1.75, 0.95); force (-0.04, 0.01, 0.01)
C16: at (1.98, 2.05, 1.38); force (0.01, 0.01, -0.01)
H17: at (-4.47, -2.96, -3.31); force (4.59, 0.15, 0.99)
H18: at (-2.38, -3.46, -3.51); force (-0.33, -0.13, -0.20)
H19: at (-1.71, -1.97, -1.70); force (0.05, -0.05, -0.04)
H20: at (-3.61, -1.44, -0.14); force (0.00, 0.00, 0.01)
H21: at (-4.74, -1.44, -1.52); force (0.04, -0.03, -0.02)
H22: at (-3.97, 0.68, -2.29); force (0.00, 0.00, -0.01)
H23: at (-2.50, 2.08, -1.06); force (0.00, -0.01, 0.00)
H24: at (-0.77, 0.56, 2.64); force (-0.01, 0.00, 0.00)
H25: at (-0.34, 2.29, 2.65); force (0.00, 0.00, 0.00)
H26: at (0.73, -1.08, 1.58); force (-0.01, -0.01, 0.00)
H27: at (3.02, -1.62, 0.82); force (0.00, 0.00, 0.00)
H28: at (5.04, -0.07, -0.83); force (0.00, 0.00, 0.01)
H29: at (5.42, -0.80, 0.73); force (0.00, -0.01, 0.00)
H30: at (5.74, 0.91, 0.46); force (-0.01, -0.01, 0.00)
H31: at (3.98, 2.55, 0.79); force (0.01, 0.01, 0.00)
H32: at (1.70, 3.08, 1.55); force (0.00, -0.01, 0.00)

Bond to hydrogen, length, relaxed length, force on H away from its neighbour:
C1–H17 1.40 1.07 -4.69
C1–H18 1.07 1.07 -0.06
C2–H19 1.09 1.09 0.03
C3–H20 1.09 1.09 0.01
C3–H21 1.09 1.09 -0.03
C4–H22 1.08 1.08 0.01
C5–H23 1.09 1.09 -0.01
C9–H24 1.08 1.08 0.00
C9–H25 1.09 1.09 0.00
C11–H26 1.08 1.08 0.01
C12–H27 1.08 1.08 0.00
C14–H28 1.09 1.09 -0.01
C14–H29 1.09 1.09 0.01
C14–H30 1.09 1.09 -0.01
C15–H31 1.08 1.08 0.01
C16–H32 1.08 1.08 -0.01

## Cc1ccc(CC(=O)Cc2ccco2)cc1

Energy above the relaxed shape: 0.16 eV

C1: at (-3.46, 2.88, -0.17); force (1.18, 1.87, -0.83)
C2: at (-2.59, 1.65, -0.17); force (0.06, 0.08, -0.04)
C3: at (-2.90, 0.56, 0.63); force (-0.04, 0.03, 0.02)
C4: at (-2.12, -0.59, 0.61); force (0.02, -0.05, 0.00)
C5: at (-1.01, -0.68, -0.23); force (-0.01, -0.02, 0.01)
C6: at (-0.16, -1.93, -0.22); force (-0.04, -0.01, 0.02)
C7: at (0.48, -2.12, 1.14); force (0.02, 0.01, -0.01)
O8: at (0.17, -3.02, 1.88); force (0.00, 0.00, 0.00)
C9: at (1.50, -1.07, 1.58); force (-0.03, 0.01, -0.01)
C10: at (2.48, -0.72, 0.53); force (0.00, -0.04, 0.01)
C11: at (2.78, 0.43, -0.13); force (-0.01, 0.05, 0.00)
C12: at (3.81, 0.10, -1.07); force (-0.02, 0.02, 0.01)
C13: at (4.04, -1.22, -0.92); force (0.02, -0.06, 0.00)
O14: at (3.25, -1.74, 0.05); force (0.01, 0.01, -0.01)
C15: at (-0.69, 0.41, -1.03); force (0.01, 0.01, -0.01)
C16: at (-1.47, 1.57, -1.00); force (0.02, -0.03, -0.02)
H17: at (-4.34, 2.74, -0.80); force (0.06, 0.08, -0.03)
H18: at (-3.81, 3.11, 0.84); force (0.05, 0.07, -0.02)
H19: at (-2.86, 3.83, -0.58); force (-1.34, -2.10, 0.92)
H20: at (-3.77, 0.60, 1.28); force (0.00, 0.00, 0.00)
H21: at (-2.38, -1.43, 1.24); force (0.01, 0.03, -0.01)
H22: at (0.62, -1.85, -0.98); force (0.02, 0.00, -0.01)
H23: at (-0.76, -2.81, -0.42); force (0.01, 0.01, 0.00)
H24: at (1.99, -1.46, 2.48); force (0.01, 0.00, 0.01)
H25: at (0.95, -0.17, 1.86); force (0.01, -0.01, 0.00)
H26: at (2.33, 1.39, 0.04); force (0.01, -0.01, 0.00)
H27: at (4.30, 0.76, -1.77); force (0.01, 0.02, -0.01)
H28: at (4.72, -1.91, -1.40); force (-0.01, 0.01, 0.01)
H29: at (0.18, 0.37, -1.67); force (-0.01, 0.00, 0.00)
H30: at (-1.21, 2.40, -1.63); force (0.00, 0.01, 0.01)

Bond to hydrogen, length, relaxed length, force on H away from its neighbour:
C1–H17 1.09 1.09 -0.04
C1–H18 1.09 1.09 -0.02
C1–H19 1.20 1.09 -2.66
C3–H20 1.09 1.09 0.00
C4–H21 1.08 1.08 -0.03
C6–H22 1.09 1.09 0.02
C6–H23 1.08 1.08 -0.01
C9–H24 1.10 1.10 0.01
C9–H25 1.09 1.09 -0.01
C11–H26 1.07 1.07 -0.01
C12–H27 1.08 1.08 0.02
C13–H28 1.08 1.08 -0.02
C15–H29 1.08 1.08 -0.01
C16–H30 1.07 1.07 0.00